## Acidities of O=C(O)CNC(=O)OCCO, computed (gas phase, 298.15 K, ±0.5 kcal/mol)

| ion formed | atom | deprotonation enthalpy (kcal/mol) |
| --- | --- | --- |
| O=C([O-])CNC(=O)OCCO | O | 327.3 |
| O=C(O)C[N-]C(=O)OCCO | N | 333.3 |
| O=C(O)[CH-]NC(=O)OCCO | C | 353.1 |